Computed electron affinities of radicals (gas phase, 298.15 K, machine-learned potential, ±0.03 eV)

radical	anion	electron affinity (eV)
NC[C](O)C(=O)CBr	NC[C-](O)C(=O)CBr	1.989
NCC([O])C(=O)CBr	NCC([O-])C(=O)CBr	2.851
NCC(O)C(=O)[CH]Br	NCC(O)C(=O)[CH-]Br	2.665
CCc1nc(C([NH])=O)co1	CCc1nc(C([NH-])=O)co1	2.958
O=C1NC(=O)C(B(O)O)[C]1c1ccco1	O=C1NC(=O)C(B(O)O)[C-]1c1ccco1	2.399
O=C1NC(=O)C(c2ccco2)[C]1B(O)O	O=C1NC(=O)C(c2ccco2)[C-]1B(O)O	2.963
[O]B(O)C1C(=O)NC(=O)C1c1ccco1	O=C1NC(=O)C(c2ccco2)C1B([O-])O	3.757
O=S(=O)([N]c1ccccc1)C1CCC2CCCCC2C1	O=S(=O)([N-]c1ccccc1)C1CCC2CCCCC2C1	3.028
O=S(=O)(Nc1ccccc1)[C]1CCC2CCCCC2C1	O=S(=O)(Nc1ccccc1)[C-]1CCC2CCCCC2C1	2.028
CCc1cc([N]C(C)=O)ccc1C#N	CCc1cc([N-]C(C)=O)ccc1C#N	3.205
[CH2]C(=O)Nc1ccc(C#N)c(CC)c1	[CH2-]C(=O)Nc1ccc(C#N)c(CC)c1	2.378